# Enthalpies of isomers, computed (gas phase, 298.15 K, from a machine-learned potential, ±0.2 kcal/mol)

## C8H11NO2

{"isomer": "CC(C)CC(=O)/C=C(\\O)C#N", "delta_h_relative_to_the_lowest_isomer_listed_kcal_per_mol": 0.0}
{"isomer": "CC(C)CC(=O)/C=C(/O)C#N", "delta_h_relative_to_the_lowest_isomer_listed_kcal_per_mol": 9.9}

## C9H9N5S

{"isomer": "N[C@@H](/C=C/c1ccccn1)c1nnsn1", "delta_h_relative_to_the_lowest_isomer_listed_kcal_per_mol": 0.0}
{"isomer": "N[C@@H](/C=C\\c1ccccn1)c1nnsn1", "delta_h_relative_to_the_lowest_isomer_listed_kcal_per_mol": 0.6}